Calculated conformers (isolated molecules, atoms numbered as in the SMILES, hydrogens last, from a machine-learned potential, ±0.4 kJ/mol)

CC(C)(C)[C@@H]1C(=O)OC[C@@H]1Br

{"conformer": "1", "shape": "C1-C2-C5-C6 170°", "delta_e_kj_per_mol": 0.00}
{"conformer": "2", "shape": "C1-C2-C5-C6 -51°", "delta_e_kj_per_mol": 9.80}

CC(C)(C)[C@@H]1C(=O)OC[C@@H]1C(F)F

{"conformer": "1", "shape": "C1-C2-C5-C6 52°; C9-C10-C11-F12 64°", "delta_e_kj_per_mol": 0.00}
{"conformer": "2", "shape": "C1-C2-C5-C6 -175°; C9-C10-C11-F12 54°", "delta_e_kj_per_mol": 6.75}
{"conformer": "3", "shape": "C1-C2-C5-C6 -177°; C9-C10-C11-F12 -58°", "delta_e_kj_per_mol": 15.76}

CC(C)(C)[C@@H]1C(=O)OC[C@H]1C(F)F

{"conformer": "1", "shape": "C1-C2-C5-C6 -178°; C9-C10-C11-F12 -63°", "delta_e_kj_per_mol": 0.00}
{"conformer": "2", "shape": "C1-C2-C5-C6 179°; C9-C10-C11-F12 179°", "delta_e_kj_per_mol": 2.54}

CC(C)(C)[C@@H]1C(=O)OC[C@@H]1CF

{"conformer": "1", "shape": "C1-C2-C5-C6 -70°; C9-C10-C11-F12 62°", "delta_e_kj_per_mol": 0.00}
{"conformer": "2", "shape": "C1-C2-C5-C6 -68°; C9-C10-C11-F12 -56°", "delta_e_kj_per_mol": 7.47}
{"conformer": "3", "shape": "C1-C2-C5-C6 62°; C9-C10-C11-F12 171°", "delta_e_kj_per_mol": 14.00}

CC(C)(C)[C@@H]1C(=O)OC[C@H]1CF

{"conformer": "1", "shape": "C1-C2-C5-C6 61°; C9-C10-C11-F12 -63°", "delta_e_kj_per_mol": 0.00}
{"conformer": "2", "shape": "C1-C2-C5-C6 60°; C9-C10-C11-F12 178°", "delta_e_kj_per_mol": 1.95}
{"conformer": "3", "shape": "C1-C2-C5-C6 50°; C9-C10-C11-F12 64°", "delta_e_kj_per_mol": 2.62}

CC(C)(C)[C@@H]1C(=O)OC[C@@H]1[Si](C)(C)C

{"conformer": "1", "shape": "C1-C2-C5-C6 174°; C9-C10-Si11-C12 -62°", "delta_e_kj_per_mol": 0.00}
{"conformer": "2", "shape": "C1-C2-C5-C6 -57°; C9-C10-Si11-C12 -60°", "delta_e_kj_per_mol": 2.13}